**Enthalpies of isomers (computed, gas phase, 298.15 K)**

**C6H9NO3S (±2 kJ/mol)**

| isomer | enthalpy above the lowest of these (kJ/mol) |
| --- | --- |
| CSCC(=O)/C=C\C[N+](=O)[O-] | 343 |
| CC(=O)O/N=C/C=C/[S@](C)=O | 277 |
| CS(=O)(=O)/C=C/C=N/[C@H]1CO1 | 274 |
| CS(=O)(=O)/N=C/C=C/[C@H]1CO1 | 247 |
| CS(=O)(=O)CO/C=C\CC#N | 176 |
| CS(=O)(=O)/C=C/OCCC#N | 167 |
| CS(=O)(=O)/C=C/[C@H](O)CC#N | 142 |
| CS(=O)(=O)CC#CCC(N)=O | 137 |
| CS(=O)(=O)[C@H](O)/C=C/CC#N | 133 |
| C[S@](=O)/C=C\[C@@H](C=O)C(N)=O | 118 |
| C[S@](=O)[C@@H](C=O)/C=C\C(N)=O | 117 |
| CSCC(=O)C(=O)CC(N)=O | 0 |

**C10H21N5O2Si (±1.2 kJ/mol)**

| isomer | enthalpy above the lowest of these (kJ/mol) |
| --- | --- |
| CC(C)[C@H](NO)O[C@@H](N)[Si](C)(C)c1ncncn1 | 2 |
| CC(C)[C@H](NO)O[C@H](N)[Si](C)(C)c1ncncn1 | 0 |

**C9H20NO3P (±3 kJ/mol)**

| isomer | enthalpy above the lowest of these (kJ/mol) |
| --- | --- |
| CCO[C@H]1[C@H](P(C)C)OCC[C@@]1(N)O | 217 |
| COP(=O)(OC)[C@H]1CCC[C@H]1N(C)C | 0 |

**C17H19N (±1.2 kJ/mol)**

| isomer | enthalpy above the lowest of these (kJ/mol) |
| --- | --- |
| C=C[C@H](C[C@@H](C=C)C1CC1)c1ccc(C#N)cc1 | 6 |
| C=C[C@@H](C[C@@H](C=C)C1CC1)c1ccc(C#N)cc1 | 0 |